Conformers of O=C(CN1CCC[C@H](CO)C1)[C@@H]1CCCN1, calculated (gas phase, atoms numbered as in the SMILES, hydrogens last, from a machine-learned potential, ±0.4 kJ/mol)

| conformer | shape | ΔE (kJ/mol) |
| --- | --- | --- |
| 1 | O1-C2-C3-N4 -136°; C2-C3-N4-C5 -159°; C7-C8-C9-O10 62°; C8-C9-O10-H28 179°; O1-C2-C12-C13 84°; C3 on N4 equatorial; C9 on C8 equatorial | 0.0 |
| 2 | O1-C2-C3-N4 -12°; C2-C3-N4-C5 -61°; C7-C8-C9-O10 171°; C8-C9-O10-H28 173°; O1-C2-C12-C13 96°; C3 on N4 equatorial; C9 on C8 axial; hydrogen bond N16-H···O1 2.17 Å | 3.9 |
| 3 | O1-C2-C3-N4 -89°; C2-C3-N4-C5 -161°; C7-C8-C9-O10 61°; C8-C9-O10-H28 68°; O1-C2-C12-C13 115°; C3 on N4 equatorial; C9 on C8 equatorial; hydrogen bond N16-H···O1 2.21 Å | 4.6 |
| 4 | O1-C2-C3-N4 -10°; C2-C3-N4-C5 75°; C7-C8-C9-O10 173°; C8-C9-O10-H28 -66°; O1-C2-C12-C13 98°; C3 on N4 equatorial; C9 on C8 axial; hydrogen bond N16-H···O1 2.15 Å | 4.6 |
| 5 | O1-C2-C3-N4 -108°; C2-C3-N4-C5 73°; C7-C8-C9-O10 -180°; C8-C9-O10-H28 -176°; O1-C2-C12-C13 -105°; C3 on N4 equatorial; C9 on C8 axial; hydrogen bond N16-H···N4 2.10 Å | 6.2 |